**Computed geometry (isolated molecules, Å, at the energy minimum)**

25
C9H13OPS
C 0.5285 -1.3335 1.7078
C -1.3297 0.3073 -2.6599
S 1.2687 1.2238 0.2670
O 2.5222 0.4621 0.0122
H 1.4435 -1.4625 1.1251
H -2.6541 -0.1090 0.4315
H 2.2746 3.3517 0.2375
H 0.8612 3.3291 1.3274
H 2.4225 2.6077 1.8517
P 0.3435 0.4632 2.1044
H -1.4708 0.8833 -3.5634
H -0.5051 -2.9647 0.7718
H 0.7117 -2.0580 -1.3490
C -0.1089 -1.3551 -1.4144
C -0.2943 -0.6189 -2.5772
C 1.7554 2.7932 1.0125
C -1.9925 -0.2535 -0.4132
H 0.3737 -0.7607 -3.4149
C -2.1811 0.4865 -1.5766
H -1.5670 -1.8453 1.6141
C -0.6871 -1.9074 0.9721
C -0.9537 -1.1781 -0.3172
H -2.9897 1.2017 -1.6338
H 0.6690 -1.8414 2.6640
H 1.5595 0.5785 2.8205
SMILES: C[S@@](=O)[P@@H]CCc1ccccc1

25
C9H13OPS
H -0.8766 0.8594 -1.8885
H -0.8968 -0.9476 0.8827
H 2.7091 -0.6176 -2.0424
H 1.7029 1.5891 -1.7967
C 0.4039 1.4465 1.1869
H -1.9090 -2.4180 0.9419
C 1.6638 0.9182 -0.9356
H -2.9217 1.7788 1.7579
H -0.3927 -2.3460 1.8856
C -2.0003 1.6069 1.2197
O -0.6562 -2.2624 -1.6628
H 0.9528 -0.7921 -2.0862
C 1.7995 -0.5182 -1.4489
H 2.5528 -2.7713 -0.8794
H 2.5148 1.1670 -0.3000
C -0.8930 -2.0302 0.9712
H -2.9729 1.2665 -0.6659
S -0.0286 -2.7846 -0.4154
C 0.3872 1.1645 -0.1781
P 1.9142 -1.7802 -0.1021
C -2.0285 1.3224 -0.1432
C -0.8445 1.1006 -0.8343
H -0.7505 1.8864 2.9423
C -0.7814 1.6668 1.8842
H 1.3519 1.4953 1.7071
SMILES: C[S@@](=O)[P@H]CCc1ccccc1